**Reaction enthalpies from bond strengths, computed (gas phase, 298.15 K, bond dissociation enthalpies in kJ/mol, ±3 kJ/mol)**

C=CCNC(=O)C(C=C)Cc1ccccc1 + Cl (hydrogen chloride) -> C=CCNC(=O)C(Cl)C=C + Cc1ccccc1 (toluene): ΔH 40.2 kJ/mol
  broken: C-C in C=CCNC(=O)C(C=C)Cc1ccccc1 264.5, Cl-H in Cl (hydrogen chloride) 431.1
  formed: C-Cl in C=CCNC(=O)C(Cl)C=C 280.7, C-H in Cc1ccccc1 (toluene) 374.7

Cc1ccc2ccc(C(N)=O)nc2c1 + CCl (chloromethane) -> C (methane) + NC(=O)c1ccc2ccc(CCl)cc2n1: ΔH -10.6 kJ/mol
  broken: H-C in Cc1ccc2ccc(C(N)=O)nc2c1 373.5, C-Cl in CCl (chloromethane) 349.7
  formed: H-C in C (methane) 438.0, C-Cl in NC(=O)c1ccc2ccc(CCl)cc2n1 295.8

C=CC(NC(=O)c1ccccc1)C(N)=O + N (ammonia) -> NN (hydrazine) + C=CC(C=O)NC(=O)c1ccccc1: ΔH 218.0 kJ/mol
  broken: N-C in C=CC(NC(=O)c1ccccc1)C(N)=O 425.6, N-H in N (ammonia) 448.6
  formed: N-N in NN (hydrazine) 273.5, C-H in C=CC(C=O)NC(=O)c1ccccc1 382.7